## Computed conformers (isolated molecules, atoms numbered as in the SMILES, hydrogens last, ±0.1 kcal/mol)

### O=C[C@@H](Cc1ccccc1)Cc1ccncc1

| conformer | shape | energy above the lowest (kcal/mol) |
| --- | --- | --- |
| 1 | O1-C2-C3-C4 -133°; C2-C3-C4-C5 73°; C3-C4-C5-C6 112°; C2-C3-C11-C12 171°; C3-C11-C12-C13 120° | 0.00 |
| 2 | O1-C2-C3-C4 -140°; C2-C3-C4-C5 -171°; C3-C4-C5-C6 -133°; C2-C3-C11-C12 -80°; C3-C11-C12-C13 76° | 0.18 |
| 3 | O1-C2-C3-C4 -119°; C2-C3-C4-C5 -64°; C3-C4-C5-C6 -74°; C2-C3-C11-C12 171°; C3-C11-C12-C13 107° | 0.25 |
| 4 | O1-C2-C3-C4 -100°; C2-C3-C4-C5 -60°; C3-C4-C5-C6 102°; C2-C3-C11-C12 71°; C3-C11-C12-C13 81° | 0.44 |
| 5 | O1-C2-C3-C4 -3°; C2-C3-C4-C5 -171°; C3-C4-C5-C6 73°; C2-C3-C11-C12 65°; C3-C11-C12-C13 74° | 0.46 |

### C=C(C[C@@H]1NNC[C@@]1(CO)C(F)F)c1n[nH]c(N)n1

| conformer | shape | energy above the lowest (kcal/mol) |
| --- | --- | --- |
| 1 | C1-C2-C3-C4 52°; C2-C3-C4-N5 -170°; C7-C8-C9-O10 -45°; C8-C9-O10-H31 -110°; C7-C8-C11-F12 -179°; hydrogen bond O10-H···N15 1.94 Å | 0.00 |
| 2 | C1-C2-C3-C4 16°; C2-C3-C4-N5 -72°; C7-C8-C9-O10 -59°; C8-C9-O10-H31 172°; C7-C8-C11-F12 51° | 2.42 |
| 3 | C1-C2-C3-C4 -90°; C2-C3-C4-N5 -68°; C7-C8-C9-O10 -167°; C8-C9-O10-H31 -60°; C7-C8-C11-F12 -178°; hydrogen bond N5-H···N15 2.14 Å | 2.69 |
| 4 | C1-C2-C3-C4 103°; C2-C3-C4-N5 -66°; C7-C8-C9-O10 -46°; C8-C9-O10-H31 -176°; C7-C8-C11-F12 -179° | 3.34 |
| 5 | C1-C2-C3-C4 7°; C2-C3-C4-N5 -70°; C7-C8-C9-O10 -59°; C8-C9-O10-H31 43°; C7-C8-C11-F12 57° | 4.04 |

### NC[C@@H]1N[C@@H]1c1ccc([N+](=O)[O-])cc1

| conformer | shape | energy above the lowest (kcal/mol) |
| --- | --- | --- |
| 1 | H15-N1-C2-C3 171°; N1-C2-C3-N4 154°; N4-C5-C6-C7 4°; C8-C9-N10-O11 2° | 0.00 |
| 2 | H15-N1-C2-C3 66°; N1-C2-C3-N4 -77°; N4-C5-C6-C7 5°; C8-C9-N10-O11 -180° | 0.13 |
| 3 | H15-N1-C2-C3 -62°; N1-C2-C3-N4 -74°; N4-C5-C6-C7 -176°; C8-C9-N10-O11 -1° | 0.61 |
| 4 | H15-N1-C2-C3 -60°; N1-C2-C3-N4 153°; N4-C5-C6-C7 3°; C8-C9-N10-O11 1° | 0.69 |
| 5 | H15-N1-C2-C3 171°; N1-C2-C3-N4 -89°; N4-C5-C6-C7 4°; C8-C9-N10-O11 -178° | 2.21 |

### NC[C@@H]1N[C@H]1c1ccc([N+](=O)[O-])cc1

| conformer | shape | energy above the lowest (kcal/mol) |
| --- | --- | --- |
| 1 | H15-N1-C2-C3 89°; N1-C2-C3-N4 41°; N4-C5-C6-C7 14°; C8-C9-N10-O11 179° | 0.00 |
| 2 | H15-N1-C2-C3 54°; N1-C2-C3-N4 -78°; N4-C5-C6-C7 -168°; C8-C9-N10-O11 -1° | 1.79 |
| 3 | H15-N1-C2-C3 -179°; N1-C2-C3-N4 -84°; N4-C5-C6-C7 -167°; C8-C9-N10-O11 180° | 1.96 |
| 4 | H15-N1-C2-C3 -179°; N1-C2-C3-N4 -77°; N4-C5-C6-C7 122°; C8-C9-N10-O11 1° | 3.19 |
| 5 | H15-N1-C2-C3 -72°; N1-C2-C3-N4 158°; N4-C5-C6-C7 119°; C8-C9-N10-O11 -180° | 3.69 |

### O/N=C(\CS)C1CC1

| conformer | shape | energy above the lowest (kcal/mol) |
| --- | --- | --- |
| 1 | H9-O1-N2-C3 179°; N2-C3-C4-S5 87°; C3-C4-S5-H12 -63°; N2-C3-C6-C7 80° | 0.00 |
| 2 | H9-O1-N2-C3 178°; N2-C3-C4-S5 83°; C3-C4-S5-H12 -64°; N2-C3-C6-C7 -11° | 0.03 |
| 3 | H9-O1-N2-C3 -179°; N2-C3-C4-S5 93°; C3-C4-S5-H12 67°; N2-C3-C6-C7 77° | 1.52 |
| 4 | H9-O1-N2-C3 180°; N2-C3-C4-S5 -119°; C3-C4-S5-H12 174°; N2-C3-C6-C7 -2° | 2.28 |

### CSNC(=S)N[Si](C)(C)C

| conformer | shape | energy above the lowest (kcal/mol) |
| --- | --- | --- |
| 1 | C1-S2-N3-C4 84°; S2-N3-C4-S5 -175°; N3-C4-N6-Si7 179°; C4-N6-Si7-C8 -180° | 0.00 |
| 2 | C1-S2-N3-C4 79°; S2-N3-C4-S5 -4°; N3-C4-N6-Si7 179°; C4-N6-Si7-C8 -180° | 5.12 |
| 3 | C1-S2-N3-C4 65°; S2-N3-C4-S5 -147°; N3-C4-N6-Si7 32°; C4-N6-Si7-C8 137° | 5.72 |
| 4 | C1-S2-N3-C4 77°; S2-N3-C4-S5 -5°; N3-C4-N6-Si7 -27°; C4-N6-Si7-C8 71° | 6.68 |